Reaction enthalpies from bond strengths, computed (gas phase, 298.15 K, bond dissociation enthalpies in kJ/mol, ±2 kJ/mol):

CS(=O)C(=C=O)CC1CC1 + methane (C) -> methylcyclopropane (CC1CC1) + CC(=C=O)S(C)=O: ΔH 15 kJ/mol
  broken: C-C in CS(=O)C(=C=O)CC1CC1 377, C-H in methane (C) 438
  formed: C-C in methylcyclopropane (CC1CC1) 412, C-H in CC(=C=O)S(C)=O 388

CSC(=C=O)CCc1ccccc1 + hydrogen ([H][H]) -> benzene (c1ccccc1) + CCC(=C=O)SC: ΔH -27 kJ/mol
  broken: C-C in CSC(=C=O)CCc1ccccc1 437, H-H in hydrogen ([H][H]) 435
  formed: C-H in benzene (c1ccccc1) 471, C-H in CCC(=C=O)SC 428

Cc1ccc(C(=C=O)CC2CC2)cc1 + chlorine (ClCl) -> Cc1ccc(C(=C=O)CC2CC2)cc1Cl + hydrogen chloride (Cl): ΔH -125 kJ/mol
  broken: C-H in Cc1ccc(C(=C=O)CC2CC2)cc1 470, Cl-Cl in chlorine (ClCl) 242
  formed: C-Cl in Cc1ccc(C(=C=O)CC2CC2)cc1Cl 406, H-Cl in hydrogen chloride (Cl) 431